**Reaction thermochemistry (computed, gas phase, 298.15 K, ±2 kJ/mol)**

reaction	type	reaction enthalpy (kJ/mol)	ΔG (kJ/mol)
Cn1nnc(CO)n1 + chlorine, ClCl → Cn1nnc(C(O)Cl)n1 + hydrogen chloride, Cl	chlorination of a saturated carbon	-131.6	-128.2
Cn1nnc(CO)n1 + chlorine, ClCl → OCc1nnn(CCl)n1 + hydrogen chloride, Cl	chlorination of a saturated carbon	-101.3	-98.4
COC(O)CC(C)(C)C → COC=CC(C)(C)C + water, O	loss of water	58.6	12.1
COC(O)CC(C)(C)C → COC(=O)CC(C)(C)C + hydrogen, [H][H]	loss of hydrogen from the alcohol	0.0	-36.7
ClCC1CCCO1 + methane, C → CC1CCCO1 + chloromethane, CCl	exchange of groups with methane	18.0	11.5
ClCC1CCCO1 → C=C1CCCO1 + hydrogen chloride, Cl	loss of hydrogen chloride	40.2	-3.3
CC1(CO)OCCO1 + methane, C → CC1(C)OCCO1 + methanol, CO	exchange of groups with methane	25.1	16.9
CC1(CO)OCCO1 → CC1(C=O)OCCO1 + hydrogen, [H][H]	loss of hydrogen from the alcohol	90.0	50.8